## Conformers, computed (gas phase, atoms numbered as in the SMILES, hydrogens last, from a machine-learned potential, ±0.4 kJ/mol)

### CN(C/N=N/c1ccccc1)[C@@H]1CCCCCNC1

conformer  shape                                                                      relative energy (kJ/mol)
1          C1-N2-C3-N4 70°; N2-C3-N4-N5 124°; N4-N5-C6-C7 -177°; C1-N2-C12-C13 -63°   0.00
2          C1-N2-C3-N4 -68°; N2-C3-N4-N5 170°; N4-N5-C6-C7 -174°; C1-N2-C12-C13 -59°  5.69
3          C1-N2-C3-N4 -81°; N2-C3-N4-N5 115°; N4-N5-C6-C7 -174°; C1-N2-C12-C13 -76°  11.01
4          C1-N2-C3-N4 157°; N2-C3-N4-N5 126°; N4-N5-C6-C7 172°; C1-N2-C12-C13 51°    12.58
5          C1-N2-C3-N4 164°; N2-C3-N4-N5 178°; N4-N5-C6-C7 180°; C1-N2-C12-C13 51°    13.56

### CN(C/N=N/c1ccccn1)c1cccc2c1CC2

conformer  shape                                                                      relative energy (kJ/mol)
1          C1-N2-C3-N4 77°; N2-C3-N4-N5 137°; N4-N5-C6-C7 32°; C1-N2-C12-C13 7°       0.00
2          C1-N2-C3-N4 75°; N2-C3-N4-N5 132°; N4-N5-C6-C7 29°; C1-N2-C12-C13 6°       0.18
3          C1-N2-C3-N4 -74°; N2-C3-N4-N5 -137°; N4-N5-C6-C7 -32°; C1-N2-C12-C13 155°  4.74
4          C1-N2-C3-N4 75°; N2-C3-N4-N5 135°; N4-N5-C6-C7 33°; C1-N2-C12-C13 -158°    4.74

### CN(CNC(=O)N[C@@H]1CCCCS1)C1CCCC1

conformer  shape                                                                                                                    relative energy (kJ/mol)
1          C1-N2-C3-N4 68°; N2-C3-N4-C5 -94°; C3-N4-C5-O6 -10°; N4-C5-N7-C8 168°; C5-N7-C8-C9 -80°; N7 on C8 equatorial             0.00
2          C1-N2-C3-N4 -66°; N2-C3-N4-C5 97°; C3-N4-C5-O6 7°; N4-C5-N7-C8 21°; C5-N7-C8-C9 -89°; N7 on C8 axial                     4.70
3          C1-N2-C3-N4 -78°; N2-C3-N4-C5 155°; C3-N4-C5-O6 -9°; N4-C5-N7-C8 169°; C5-N7-C8-C9 -87°; N7 on C8 equatorial             6.33
4          C1-N2-C3-N4 -79°; N2-C3-N4-C5 176°; C3-N4-C5-O6 -12°; N4-C5-N7-C8 171°; C5-N7-C8-C9 -86°; N7 on C8 equatorial            6.64
5          C1-N2-C3-N4 72°; N2-C3-N4-C5 74°; C3-N4-C5-O6 157°; N4-C5-N7-C8 -172°; C5-N7-C8-C9 -80°; hydrogen bond N7-H···N2 2.10 Å  10.37

### CN(CNC(=O)Nc1cncnc1)c1ccc2nccnc2c1

conformer  shape                                                                                      relative energy (kJ/mol)
1          C1-N2-C3-N4 -83°; N2-C3-N4-C5 86°; C3-N4-C5-O6 11°; N4-C5-N7-C8 -175°; C5-N7-C8-C9 -21°    0.00
2          C1-N2-C3-N4 59°; N2-C3-N4-C5 100°; C3-N4-C5-O6 163°; N4-C5-N7-C8 179°; C5-N7-C8-C9 3°      4.10
3          C1-N2-C3-N4 84°; N2-C3-N4-C5 117°; C3-N4-C5-O6 7°; N4-C5-N7-C8 -177°; C5-N7-C8-C9 0°       4.96
4          C1-N2-C3-N4 81°; N2-C3-N4-C5 111°; C3-N4-C5-O6 13°; N4-C5-N7-C8 -174°; C5-N7-C8-C9 -26°    5.23
5          C1-N2-C3-N4 -136°; N2-C3-N4-C5 69°; C3-N4-C5-O6 150°; N4-C5-N7-C8 -175°; C5-N7-C8-C9 -18°  7.62